## Computed electron affinities of radicals (gas phase, 298.15 K, ±1.9 kJ/mol)

| radical | anion | electron affinity (kJ/mol) |
| --- | --- | --- |
| CCNC(=O)[C](N)S | CCNC(=O)[C-](N)S | 117 |
| CCCC(O)C[NH] | CCCC(O)C[NH-] | 131 |
| CCCC([O])CN | CCCC([O-])CN | 208 |
| [CH2]C(=O)CC(=O)C=CF | [CH2-]C(=O)CC(=O)C=CF | 236 |
| CCNC(=O)C(N)[S] | CCNC(=O)C(N)[S-] | 262 |
| CC(=O)[CH]C(=O)C=CF | CC(=O)[CH-]C(=O)C=CF | 278 |
| CC[N]C(=O)C(N)S | CC[N-]C(=O)C(N)S | 298 |